**Calculated isomers (gas phase, 298.15 K)**

C8H12O4 (±0.02 eV):

isomer: relative enthalpy (eV)
CO[C@H]1C[C@H](C(=O)O)CCC1=O: 0.754
COC(=O)[C@H]1C[C@@H](O)CCC1=O: 0.687
CO[C@H]1CCC(=O)[C@H](C(=O)O)C1: 0.686
COC(=O)[C@H]1CCC(=O)[C@H](O)C1: 0.596
CC(=O)O[C@H]1C[C@H](O)CCC1=O: 0.537
CC[C@H]1C[C@H](C(=O)OC)OC1=O: 0.464
O=C(O)[C@H]1C[C@@H](CO)CCC1=O: 0.375
CC[C@H]1C[C@@H](C(=O)OC)C(=O)O1: 0.365
CC[C@H]1C[C@@H](OC(C)=O)C(=O)O1: 0.275
O=C(O)[C@H]1CCC(=O)[C@H](CO)C1: 0.238
CC[C@H]1C[C@H](OC(C)=O)OC1=O: 0.040
CC(C)[C@H]1C[C@H](C(=O)O)OC1=O: 0.000

C13H10N6S (±0.013 eV):

CS/C(=N\c1ccc2nccnc2n1)c1cnccn1: 0.075
CS/C(=N/c1ccc2nccnc2n1)c1cnccn1: 0.000

C12H19FN2S (±0.011 eV):

CC[C@H]1NCC[C@H](CCc2cc(F)c[nH]2)S1: 0.099
CC[C@H]1NCC[C@@H](CCc2cc(F)c[nH]2)S1: 0.000

C5H14BClO2Si (±0.02 eV):

C[Si](C)(C)C[C@H](Cl)B(O)O: 0.018
C[Si](C)(C)[C@H](Cl)CB(O)O: 0.000